Conformers (computed, gas phase, atoms numbered as in the SMILES, hydrogens last, from a machine-learned potential, ±0.4 kJ/mol)

CC(=O)N[C@@H]1N[C@H]2CCC[C@H]2CO1

conformer: shape | ΔE (kJ/mol)
1: C1-C2-N4-C5 -169°; C2-N4-C5-N6 -61°; N4 on C5 axial; C8 on C7 equatorial; C10 on C11 axial; hydrogen bond N6-H···O3 2.23 Å | 0.00
2: C1-C2-N4-C5 -174°; C2-N4-C5-N6 -64° | 2.93
3: C1-C2-N4-C5 -173°; C2-N4-C5-N6 -65° | 3.12
4: C1-C2-N4-C5 11°; C2-N4-C5-N6 -169°; N4 on C5 axial; C8 on C7 equatorial; C10 on C11 axial | 10.76
5: C1-C2-N4-C5 15°; C2-N4-C5-N6 -172° | 12.00

O=CCCC[N+](=O)[O-]

1: O1-C2-C3-C4 6°; C2-C3-C4-C5 67°; C3-C4-C5-N6 61°; C4-C5-N6-O7 78° | 0.00
2: O1-C2-C3-C4 4°; C2-C3-C4-C5 -176°; C3-C4-C5-N6 -59°; C4-C5-N6-O7 115° | 4.03
3: O1-C2-C3-C4 -1°; C2-C3-C4-C5 -67°; C3-C4-C5-N6 -172°; C4-C5-N6-O7 -85° | 7.16
4: O1-C2-C3-C4 -1°; C2-C3-C4-C5 180°; C3-C4-C5-N6 -179°; C4-C5-N6-O7 89° | 8.95
5: O1-C2-C3-C4 15°; C2-C3-C4-C5 86°; C3-C4-C5-N6 -59°; C4-C5-N6-O7 83° | 9.72

NC[C@@H]1CO[C@H]([N+](=O)[O-])C1

1: H11-N1-C2-C3 -69°; N1-C2-C3-C4 -60°; O5-C6-N7-O8 -28° | 0.00
2: H11-N1-C2-C3 -174°; N1-C2-C3-C4 179°; O5-C6-N7-O8 -28° | 0.58
3: H11-N1-C2-C3 172°; N1-C2-C3-C4 -178°; O5-C6-N7-O8 155° | 1.73
4: H11-N1-C2-C3 -58°; N1-C2-C3-C4 -63°; O5-C6-N7-O8 -30° | 3.40
5: H11-N1-C2-C3 58°; N1-C2-C3-C4 -180°; O5-C6-N7-O8 154° | 3.94

CC(=O)[C@@]1(CO)C[C@@H](C#N)[C@@H]1C#N

1: C1-C2-C4-C5 -46°; C2-C4-C5-O6 -51°; C4-C5-O6-H19 -79° | 0.00
2: C1-C2-C4-C5 82°; C2-C4-C5-O6 177°; C4-C5-O6-H19 97° | 5.90
3: C1-C2-C4-C5 -85°; C2-C4-C5-O6 67°; C4-C5-O6-H19 -179° | 10.75
4: C1-C2-C4-C5 -89°; C2-C4-C5-O6 66°; C4-C5-O6-H19 -178° | 10.75
5: C1-C2-C4-C5 -68°; C2-C4-C5-O6 69°; C4-C5-O6-H19 178° | 10.82

CC(=O)[C@@]1(CO)C[C@@H](C#N)[C@H]1C#N

1: C1-C2-C4-C5 -149°; C2-C4-C5-O6 -70°; C4-C5-O6-H19 61°; hydrogen bond O6-H···O3 2.04 Å | 0.00
2: C1-C2-C4-C5 67°; C2-C4-C5-O6 -178°; C4-C5-O6-H19 -178° | 6.39
3: C1-C2-C4-C5 89°; C2-C4-C5-O6 179°; C4-C5-O6-H19 179° | 8.83
4: C1-C2-C4-C5 92°; C2-C4-C5-O6 68°; C4-C5-O6-H19 -43°; hydrogen bond O6-H···O3 2.20 Å | 9.18
5: C1-C2-C4-C5 72°; C2-C4-C5-O6 -69°; C4-C5-O6-H19 179° | 10.41

CC(=O)[C@@]1(CO)C[C@H](C#N)[C@H]1C#N

1: C1-C2-C4-C5 37°; C2-C4-C5-O6 -180°; C4-C5-O6-H19 176° | 0.00
2: C1-C2-C4-C5 36°; C2-C4-C5-O6 59°; C4-C5-O6-H19 175° | 1.49
3: C1-C2-C4-C5 37°; C2-C4-C5-O6 56°; C4-C5-O6-H19 71° | 1.96
4: C1-C2-C4-C5 36°; C2-C4-C5-O6 -75°; C4-C5-O6-H19 -175° | 5.94
5: C1-C2-C4-C5 68°; C2-C4-C5-O6 -69°; C4-C5-O6-H19 -169° | 7.26